**Bond dissociation enthalpy by substituent (computed, isolated molecules, 298.15 K, from a machine-learned potential, ±0.02 eV)**

substituent	molecule	product	bond dissociation enthalpy (eV)
2-thienyl	O=P(O)(O)Cc1cccs1	O=[P](O)O + [CH2]c1cccs1	3.351
vinyl	C=CCP(=O)(O)O	[CH2]C=C + O=[P](O)O	3.374
phenoxy	O=P(O)(O)COc1ccccc1	O=[P](O)O + [CH2]Oc1ccccc1	3.664
chloromethyl	O=P(O)(O)CCCl	O=[P](O)O + [CH2]CCl	3.953
cyclobutyl	O=P(O)(O)CC1CCC1	O=[P](O)O + [CH2]C1CCC1	3.983

substituent	molecule	product	bond dissociation enthalpy (eV)
propynyl	CC#CCC(O)S(C)(=O)=O	CC#C[CH]C(O)S(C)(=O)=O + [H]	3.820
tert-butyl	CC(C)(C)CC(O)S(C)(=O)=O	CC(C)(C)[CH]C(O)S(C)(=O)=O + [H]	4.290
propargyl	C#CCCC(O)S(C)(=O)=O	C#CC[CH]C(O)S(C)(=O)=O + [H]	4.338
H	CC(O)S(C)(=O)=O	[CH2]C(O)S(C)(=O)=O + [H]	4.407
trifluoromethyl	CS(=O)(=O)C(O)CC(F)(F)F	CS(=O)(=O)C(O)[CH]C(F)(F)F + [H]	4.462